Geometry, computed (isolated molecules, Å, at the energy minimum)

48
C16H26ClNO3S
C 1.42 -1.05 -2.95
C -1.26 -0.08 1.17
Cl -3.09 4.32 1.34
C -0.53 -2.30 2.13
H 0.61 0.11 1.93
O -0.62 -1.82 3.24
C 2.13 1.10 -1.80
H 2.83 1.31 -2.61
C -0.09 -3.73 1.91
H 2.17 -0.84 -3.72
C -1.88 0.64 -0.04
H -0.22 -1.22 -4.33
C 3.47 -0.94 -1.13
H 4.19 -0.78 -1.93
C 0.26 -1.82 -3.56
S 2.20 -2.10 -1.69
C -2.01 2.88 1.23
H 0.52 0.88 -3.19
C -1.73 2.38 2.65
H 1.75 2.06 -1.45
H -3.05 2.36 -0.56
C -2.72 1.86 0.35
H 3.98 -1.44 -0.31
H 0.06 -1.53 0.24
H -1.60 -2.04 0.32
H -2.54 -0.06 -0.56
C -0.82 -1.50 0.88
O -0.03 0.03 -1.41
H 0.81 -3.74 1.29
H -0.86 -4.27 1.36
H -1.10 3.24 0.75
C 2.87 0.38 -0.67
H 0.10 -4.21 2.86
C -0.83 1.06 -1.06
H 3.67 1.03 -0.30
C -0.44 1.58 2.80
C 0.98 0.30 -2.39
H -2.60 1.80 2.98
O -0.74 2.16 -1.55
H -0.48 -2.07 -2.81
H -3.61 1.51 0.88
H -2.04 -0.14 1.94
H 0.62 -2.75 -4.02
H -0.52 1.00 3.73
N -0.14 0.73 1.65
H 2.18 0.21 0.16
H -1.67 3.24 3.32
H 0.39 2.28 2.91

Structure: CC(=O)C[C@H]1NCC[C@H](Cl)C[C@H]1C(=O)O[C@H]1CCCS[C@H]1C

48
C16H26ClNO3S
C -0.07 3.06 -1.73
H -0.12 -0.51 1.63
C -3.62 -1.58 1.34
O -0.06 -0.25 -1.54
C -0.78 -0.41 0.76
C -0.24 -2.81 0.33
H 0.12 -6.02 -0.93
H -4.39 -2.31 1.57
C -3.79 -0.39 2.28
H 1.28 -5.06 0.04
H -1.24 1.63 1.19
N -2.31 -2.22 1.46
C 3.24 1.54 -0.35
H 4.00 4.20 -0.65
H -3.79 -1.26 0.30
H -4.59 0.25 1.90
H 5.28 2.06 -0.79
H -0.77 2.66 -1.00
C -2.52 0.44 2.40
O -1.80 -4.48 -0.37
H 0.17 -3.00 1.33
H -0.35 4.09 -1.94
H 0.93 -4.60 -1.62
H 0.59 -2.41 -0.27
C 4.01 3.61 -1.57
Cl -2.96 2.01 3.17
H 1.78 1.02 -1.87
H 3.23 2.06 0.61
H -1.84 -0.03 3.11
C 1.35 3.01 -1.19
S 2.43 3.82 -2.41
C 0.49 -5.03 -0.72
C -0.64 -4.14 -0.26
H 3.48 0.49 -0.14
H 4.76 4.03 -2.24
C 1.84 1.59 -0.94
H -1.86 -1.72 -0.55
H -2.45 -3.21 1.31
H -2.51 0.82 0.28
C 0.07 0.09 -0.39
H 4.34 1.59 -2.20
C -1.36 -1.79 0.43
H -4.08 -0.73 3.27
O 0.98 0.98 0.05
H -0.15 2.48 -2.65
C -1.79 0.70 1.09
H 1.42 3.57 -0.26
C 4.30 2.14 -1.27

Structure: CC(=O)C[C@H]1NCC[C@H](Cl)C[C@@H]1C(=O)O[C@@H]1CCCS[C@H]1C

39
C12H15F3N2O6S
H 2.13 3.63 1.09
C -1.45 1.68 -2.91
C 2.44 2.79 1.71
H 3.49 2.58 1.55
N 0.30 1.67 1.68
O 2.12 0.60 0.80
N -1.88 0.88 1.92
H -0.13 -2.91 -1.65
O -1.24 2.87 -3.05
H -0.49 0.17 -4.07
H -2.82 1.97 3.09
C 0.84 -2.41 -1.54
H 2.27 3.06 2.75
C 1.64 1.57 1.34
C -0.49 -0.32 0.39
O -1.92 1.99 2.78
C 0.77 -2.65 2.84
F 0.61 -2.40 4.13
H -2.82 0.80 -1.53
C -2.82 1.16 -2.56
O 0.57 -1.51 2.16
H 2.14 -1.70 0.01
O 0.82 -1.18 -2.25
O -0.25 0.32 -0.81
H 1.60 -3.01 -2.03
H -3.09 0.32 -3.20
C -0.30 -0.40 -2.03
S -1.59 -1.76 0.51
F -0.07 -3.62 2.49
C 1.21 -2.26 -0.08
H -3.55 1.96 -2.66
H 0.61 1.19 -3.13
H 1.37 -3.27 0.31
H -1.20 -1.02 -2.02
F 2.01 -3.13 2.67
C -0.70 0.76 1.41
C -0.34 0.67 -3.11
C 0.20 -1.57 0.80
H 0.01 2.47 2.21

Structure: CC(=O)C[C@H]1OCC[C@]2(OC(F)(F)F)S[C@]2(/C(=N/O)NC(C)=O)O1